**Calculated geometry (isolated molecules, Å, at the energy minimum)**

23
C5H13N2O2P
H 0.02 -1.14 1.87
H 0.60 3.45 -0.35
H -1.43 -1.36 0.85
H 0.54 2.34 -1.71
C -0.35 -1.32 0.86
C -0.14 -0.67 -1.59
O 1.28 -2.96 0.74
O -0.66 -3.42 -0.10
H 0.26 0.11 -2.24
H -0.32 1.02 2.71
N -1.54 -0.86 -1.90
H -1.89 -1.72 -1.48
C 0.20 -0.30 -0.13
H 0.16 2.65 2.25
H 1.76 2.11 -0.45
C 0.24 1.60 1.97
N 0.12 -2.68 0.48
C 0.73 2.41 -0.65
H 1.29 -0.27 -0.02
P -0.47 1.38 0.29
H 0.39 -1.58 -1.85
H 1.29 1.31 2.01
H -2.11 -0.10 -1.56
SMILES: CP(C)[C@H](CN)C[N+](=O)[O-]

33
C11H17N2O2P
H 2.17 1.21 -3.40
H -3.74 -0.20 -0.66
C 2.52 2.31 -0.20
C -2.20 -3.18 1.08
H 3.24 2.83 0.41
H -1.58 -3.47 1.91
H -0.88 -0.37 3.15
N 0.02 -0.16 2.72
C 1.30 1.87 0.31
C 2.80 2.05 -1.53
C 0.38 1.20 -0.49
H 0.26 -2.08 1.80
C 1.91 1.38 -2.36
H -0.00 0.44 -2.46
H -0.58 -1.38 -0.38
H -1.70 0.82 -0.68
C -0.92 0.70 0.07
C 0.23 -1.02 1.56
H -3.16 -3.69 1.19
O 4.32 2.25 -3.26
H 0.72 -0.34 3.42
H 1.21 -0.76 1.14
C -0.84 -0.78 0.49
C -3.47 -1.23 -0.46
P -2.50 -1.36 1.10
O 4.85 3.08 -1.33
N 4.09 2.49 -2.08
H 1.06 2.05 1.35
H -1.74 -3.50 0.15
H -1.20 1.30 0.94
H -4.39 -1.80 -0.34
C 0.71 0.96 -1.83
H -2.92 -1.64 -1.31
SMILES: CP(C)[C@H](CN)Cc1ccc([N+](=O)[O-])cc1

25
C5H15BNO2P
H 0.05 3.10 0.48
H -0.02 -4.08 0.38
C -0.54 2.18 0.59
B 0.37 1.27 -1.64
O 0.68 0.31 -2.56
H 0.79 -0.57 -2.17
P 0.56 -1.79 -0.19
H -0.82 -2.94 1.47
H -1.41 -0.40 -0.19
H 0.36 2.58 -3.05
C -0.53 -3.12 0.44
C 0.21 1.02 -0.08
N -1.89 2.29 0.04
C -0.43 -0.32 0.30
C 1.84 -1.78 1.12
H -1.43 -3.18 -0.18
H 1.23 1.04 0.34
O 0.21 2.54 -2.10
H -2.46 2.88 0.64
H 2.43 -2.70 1.07
H 1.39 -1.71 2.12
H -0.61 -0.36 1.38
H 2.51 -0.94 0.98
H -0.63 1.97 1.66
H -1.84 2.75 -0.86
SMILES: CP(C)C[C@H](CN)B(O)O

28
C8H18NP
H 1.46 2.63 -0.62
H 1.76 1.34 -1.80
C 0.49 -1.29 1.28
C 1.88 -1.00 1.77
H 0.05 1.24 0.85
H -1.34 3.95 -1.55
H 1.42 -3.16 2.07
C 0.05 -0.73 -0.05
H 2.03 -0.83 2.83
H 0.95 -0.67 -0.68
H -2.41 3.00 -0.53
H 2.52 -0.41 1.13
H -1.26 -1.21 -1.68
C -0.54 0.67 0.12
C -1.37 3.17 -0.79
H -1.55 0.57 0.52
H -0.40 -2.60 -1.01
H 1.91 -2.72 0.37
C -0.93 -1.67 -0.75
H -0.84 3.53 0.10
P -0.63 1.63 -1.45
C 1.12 2.18 -1.56
C 1.51 -2.39 1.32
N -2.11 -1.91 0.08
H -2.84 -2.34 -0.47
H 1.22 2.91 -2.36
H -1.89 -2.57 0.82
H -0.28 -1.32 2.04
SMILES: CP(C)C[C@H](CN)C1CC1